Conformers of CN([C@@H](F)C(=O)OCS)[C@@]1(CO)CCC[C@@H](O)[C@@H]1Cl, calculated (isolated molecules, atoms numbered as in the SMILES, hydrogens last, ±0.004 eV)

| conformer | shape | ΔE (eV) |
| --- | --- | --- |
| 1 | C1-N2-C3-F4 -67°; N2-C3-C5-O6 -123°; C3-C5-O7-C8 -179°; C5-O7-C8-S9 76°; O7-C8-S9-H26 -82°; hydrogen bond O12-H···N2 2.19 Å | 0.000 |
| 2 | C1-N2-C3-F4 -74°; N2-C3-C5-O6 77°; C3-C5-O7-C8 179°; C5-O7-C8-S9 -76°; O7-C8-S9-H26 80°; N2 on C10 equatorial; C11 on C10 axial; O17 on C16 equatorial; Cl19 on C18 equatorial | 0.028 |
| 3 | C1-N2-C3-F4 89°; N2-C3-C5-O6 -121°; C3-C5-O7-C8 -180°; C5-O7-C8-S9 -79°; O7-C8-S9-H26 78°; N2 on C10 equatorial; C11 on C10 axial; O17 on C16 equatorial; Cl19 on C18 equatorial | 0.046 |
| 4 | C1-N2-C3-F4 65°; N2-C3-C5-O6 -109°; C3-C5-O7-C8 -178°; C5-O7-C8-S9 179°; O7-C8-S9-H26 -75°; N2 on C10 equatorial; C11 on C10 axial; O17 on C16 equatorial; Cl19 on C18 equatorial | 0.103 |
| 5 | C1-N2-C3-F4 -58°; N2-C3-C5-O6 -7°; C3-C5-O7-C8 179°; C5-O7-C8-S9 175°; O7-C8-S9-H26 73°; N2 on C10 equatorial; C11 on C10 axial; O17 on C16 equatorial; Cl19 on C18 equatorial | 0.161 |